Computed geometry and vibrations (gas phase, Å, at the energy minimum)

S[C@@H]1CC[C@H]1C1CC1, C7H12S

Harmonic vibrations (cm^-1): 63, 102, 156, 198, 237, 274, 333, 405, 449, 551, 714, 771, 807, 831, 870, 905, 924, 931, 940, 983, 1010, 1023, 1050, 1072, 1100, 1120, 1134, 1194, 1201, 1215, 1224, 1244, 1254, 1260, 1270, 1308, 1334, 1449, 1475, 1487, 1506, 1520, 2692, 3031, 3062, 3064, 3069, 3124, 3136, 3142, 3144, 3150, 3230, 3243
Zero-point energy: 4.710 eV
Entropy at 298.15 K (vibrations below 60 cm^-1 counted as 60): 383.7 J/(mol K)
Rotational constants (GHz): 2.440, 1.227, 0.875

20
C7H12S
C -0.3178 -0.9464 -0.8125
C 0.6266 -1.9942 -1.3333
H 1.0989 2.8538 -0.0761
S -0.1717 2.8138 -0.4959
H -1.3571 -1.2408 -0.7272
H -1.0473 -0.8536 1.8448
H -1.1782 1.5420 2.6050
C -0.6292 1.3370 0.4230
C -0.3774 1.2318 1.9388
C 0.1452 0.0133 0.2319
H -1.6858 1.1801 0.1984
C -0.1289 -0.2786 1.7274
H 0.9625 -0.0641 -2.3873
H 1.2060 0.2404 0.0893
H 0.5409 1.7505 2.2122
H 1.6290 -1.9997 -0.9305
H 0.2262 -2.9679 -1.5694
H -0.4368 -1.0316 -3.0333
H 0.6648 -0.7487 2.3026
C 0.2300 -0.8370 -2.2079

S[C@@H]1CC[C@@H]1Cc1ccccc1, C11H14S

Harmonic vibrations (cm^-1): 35, 59, 80, 132, 148, 238, 242, 305, 353, 382, 412, 416, 498, 563, 607, 629, 711, 724, 755, 822, 841, 859, 871, 904, 919, 932, 934, 959, 986, 1004, 1016, 1019, 1050, 1060, 1086, 1104, 1134, 1172, 1193, 1199, 1212, 1232, 1245, 1256, 1268, 1285, 1315, 1330, 1335, 1359, 1390, 1486, 1488, 1493, 1507, 1533, 1632, 1654, 2702, 3028, 3064, 3068, 3074, 3078, 3086, 3123, 3137, 3167, 3168, 3185, 3194, 3207
Zero-point energy: 5.992 eV
Entropy at 298.15 K (vibrations below 60 cm^-1 counted as 60): 442.0 J/(mol K)
Rotational constants (GHz): 1.984, 0.390, 0.364

26
C11H14S
H 1.3220 -1.0932 0.9874
H 1.8341 -2.1039 -0.3761
H -0.5235 -2.6981 1.5000
H -0.4910 1.6201 -2.0566
H 1.7614 4.4944 0.1795
H -1.2734 -0.4483 0.9551
H 1.4467 3.1357 2.2255
H 0.1660 1.0297 2.1263
H -0.3777 -3.2291 -1.5019
C -0.7653 -2.6422 -0.6690
H -2.8432 -2.2694 0.4068
H 0.4821 -3.9212 0.7052
C 0.9770 -1.7584 0.1983
C -0.1493 -1.2165 -0.7167
C -0.9901 -0.1331 -0.0526
C 0.6557 3.1367 -1.0660
C 1.2053 3.5687 0.1377
C 0.0507 -2.9287 0.6037
C -0.2448 1.1712 0.0275
C 1.0281 2.8058 1.2850
C -0.0617 1.9485 -1.1181
H 0.1546 -0.8818 -1.7082
S -2.5415 -2.9282 -0.7179
H -1.9135 -0.0025 -0.6201
H 0.7838 3.7278 -1.9620
C 0.3074 1.6162 1.2271

S[C@@H]1CC[C@H]1Cc1ccccc1, C11H14S

Harmonic vibrations (cm^-1): 33, 54, 65, 138, 174, 235, 250, 286, 319, 351, 411, 414, 493, 565, 609, 629, 712, 719, 761, 806, 825, 859, 875, 894, 920, 929, 952, 980, 987, 1005, 1019, 1034, 1050, 1077, 1107, 1120, 1134, 1170, 1176, 1199, 1218, 1231, 1255, 1257, 1262, 1283, 1299, 1332, 1339, 1361, 1392, 1486, 1488, 1492, 1506, 1532, 1632, 1653, 2690, 3028, 3052, 3059, 3064, 3069, 3079, 3122, 3136, 3168, 3169, 3186, 3195, 3207
Zero-point energy: 5.987 eV
Entropy at 298.15 K (vibrations below 60 cm^-1 counted as 60): 442.7 J/(mol K)
Rotational constants (GHz): 1.441, 0.550, 0.471

26
C11H14S
H -1.1749 -0.1764 -1.7796
H 0.5927 2.2704 0.4534
H -0.2563 -2.1181 -0.2944
H 1.8265 0.4837 1.8460
H 1.5991 2.1167 -2.6982
H -2.5824 -1.6534 2.4670
H 1.3906 -0.2582 -3.4380
H -0.9808 1.8463 -0.2088
H -2.2983 0.1248 0.7800
H -0.6567 -2.3738 3.8470
H -0.1662 2.2330 -2.5489
C 0.4490 0.2240 -3.1769
C 0.6554 0.8026 -1.1128
C 0.7030 -0.9820 2.9347
H -0.2163 0.2081 -4.0359
C -0.5353 -1.5931 3.1097
C -0.0146 1.4360 0.0946
C 0.8587 0.0177 1.9830
C -1.4537 -0.1855 1.3825
C 0.6927 1.5682 -2.4544
H 1.5466 -1.2863 3.5383
H 1.6541 0.4464 -0.8526
C -0.0970 -0.3297 -1.8461
S 0.2948 -2.0576 -1.5139
C -1.6152 -1.1893 2.3336
C -0.2155 0.4256 1.1909

S[C@@H]1CC[C@@H]1Oc1ccccc1, C10H12OS

Harmonic vibrations (cm^-1): 35, 56, 114, 156, 187, 234, 265, 300, 337, 362, 420, 514, 571, 599, 620, 655, 703, 716, 766, 771, 832, 840, 880, 900, 910, 952, 978, 994, 998, 1016, 1024, 1046, 1089, 1102, 1140, 1156, 1172, 1193, 1205, 1243, 1260, 1270, 1274, 1284, 1316, 1333, 1359, 1389, 1484, 1491, 1503, 1532, 1636, 1652, 2692, 3024, 3076, 3091, 3102, 3134, 3156, 3184, 3191, 3206, 3212, 3221
Zero-point energy: 5.339 eV
Entropy at 298.15 K (vibrations below 60 cm^-1 counted as 60): 431.8 J/(mol K)
Rotational constants (GHz): 1.753, 0.483, 0.460

24
C10H12OS
H 1.4551 0.1046 -0.8976
H -0.4079 2.8001 2.3251
S 0.3183 -1.4206 2.3317
H -2.7835 -0.4442 -1.1502
C -0.3558 -1.4282 -3.3196
H 1.0040 0.7595 3.9327
H -2.4963 -1.6333 -3.3076
H -1.1356 1.2271 2.7419
C 0.5849 -0.2658 -1.4167
C -1.8032 -0.5892 -1.5802
H 1.8741 1.8511 2.8385
H 2.0451 -0.0888 1.3147
H -0.2242 -1.9456 -4.2585
C 0.1202 1.0641 1.0021
H 0.7090 1.7373 0.3715
C 1.0437 1.1528 2.9203
C -0.2637 1.7237 2.3239
H 1.7363 -1.0644 -3.0334
C 1.0802 0.1143 1.7713
C -1.6311 -1.2521 -2.7837
O -0.9638 0.5429 0.2812
H 0.0465 -1.9201 1.1191
C -0.6938 -0.0913 -0.8946
C 0.7412 -0.9337 -2.6320